**Calculated isomers (isolated molecules, 298.15 K)**

C17H29F2N3O2 (±0.015 eV):

isomer,enthalpy above the lowest of these (eV)
C[C@H]1C[C@H](C(N)=O)[C@H](C(F)F)[C@@H]2N[C@@H](O[C@@H]3CCCNC3)CC[C@@H]21,0.561
C[C@H]1C[C@@H](C(N)=O)[C@H](C(F)F)[C@H]2N[C@H](O[C@H]3CCCNC3)CC[C@@H]21,0.000
C[C@H]1C[C@@H](C(N)=O)[C@H](C(F)F)[C@H]2N[C@H](O[C@@H]3CCCNC3)CC[C@H]21,0.505
C[C@H]1C[C@H](C(N)=O)[C@H](C(F)F)[C@H]2N[C@@H](O[C@@H]3CCCNC3)CC[C@H]21,0.187

C8H15NO2S (±0.02 eV):

isomer,enthalpy above the lowest of these (eV)
C=CCC/N=C(\C[S@](C)=O)OC,1.635
C#CCNS(=O)(=O)CC(C)(C)C,1.583
COC(=O)[C@H]1CCCNCSC1,0.000
C=CO[C@H](/C=C/N(C)C)[S@@](C)=O,2.378

C13H11ClO (±0.011 eV):

isomer,enthalpy above the lowest of these (eV)
C#CC(=C)CO/C=C/c1ccc(Cl)cc1,0.029
C#CC(=C)CO/C=C\c1ccc(Cl)cc1,0.000

C12H21NO2S (±0.03 eV):

isomer,enthalpy above the lowest of these (eV)
CS(=O)(=O)[C@]1(NCC2CC2)CC[C@@H]2C[C@@H]2C1,2.788
CC(=O)[C@]1(C(N)=O)CCC[C@H](C(C)C)CS1,0.000
ON[C@H]1CC[C@H]2C[C@@]2(OC[C@@H]2CCSC2)C1,3.307